## Enthalpies of homolysis (calculated, isolated molecules, 298.15 K, some bonds left out, ±0.5 kcal/mol)

### CCC(C)C(C)(C)C

{"bond": "C-C", "radicals_formed": "C[CH]CC + C[C](C)C", "enthalpy_of_homolysis_kcal_per_mol": 81.2}
{"bond": "C-C", "radicals_formed": "CCC(C)[C](C)C + [CH3]", "enthalpy_of_homolysis_kcal_per_mol": 84.3}
{"bond": "C-C", "radicals_formed": "[CH2]C + C[CH]C(C)(C)C", "enthalpy_of_homolysis_kcal_per_mol": 84.4}
{"bond": "C-C", "radicals_formed": "CC[CH]C(C)(C)C + [CH3]", "enthalpy_of_homolysis_kcal_per_mol": 85.7}
{"bond": "C-C", "radicals_formed": "[CH3] + [CH2]C(C)C(C)(C)C", "enthalpy_of_homolysis_kcal_per_mol": 87.7}
{"bond": "C-H", "radicals_formed": "CC[C](C)C(C)(C)C + [H]", "enthalpy_of_homolysis_kcal_per_mol": 96.4}
{"bond": "C-H", "radicals_formed": "C[CH]C(C)C(C)(C)C + [H]", "enthalpy_of_homolysis_kcal_per_mol": 97.2}
{"bond": "C-H", "radicals_formed": "[CH2]C(CC)C(C)(C)C + [H]", "enthalpy_of_homolysis_kcal_per_mol": 100.0}
{"bond": "C-H", "radicals_formed": "[CH2]CC(C)C(C)(C)C + [H]", "enthalpy_of_homolysis_kcal_per_mol": 100.4}
{"bond": "C-H", "radicals_formed": "[CH2]C(C)(C)C(C)CC + [H]", "enthalpy_of_homolysis_kcal_per_mol": 101.9}

### CSC1Cc2c(C(C)=O)cnc(CN)c2C(Br)(CN)O1

{"bond": "C-Br", "radicals_formed": "CSC1Cc2c(C(C)=O)cnc(CN)c2[C](CN)O1 + [Br]", "enthalpy_of_homolysis_kcal_per_mol": 59.9}
{"bond": "C-H", "radicals_formed": "CSC1Cc2c(C(C)=O)cnc([CH]N)c2C(Br)(CN)O1 + [H]", "enthalpy_of_homolysis_kcal_per_mol": 72.2}
{"bond": "C-N", "radicals_formed": "[CH2]c1ncc(C(C)=O)c2c1C(Br)(CN)OC(SC)C2 + [NH2]", "enthalpy_of_homolysis_kcal_per_mol": 74.0}
{"bond": "C-S", "radicals_formed": "C[S] + CC(=O)c1cnc(CN)c2c1C[CH]OC2(Br)CN", "enthalpy_of_homolysis_kcal_per_mol": 74.3}
{"bond": "C-S", "radicals_formed": "[CH3] + CC(=O)c1cnc(CN)c2c1CC([S])OC2(Br)CN", "enthalpy_of_homolysis_kcal_per_mol": 75.8}
{"bond": "C-C", "radicals_formed": "CSC1Cc2c(C(C)=O)cnc(CN)c2[C](Br)O1 + [CH2]N", "enthalpy_of_homolysis_kcal_per_mol": 77.1}
{"bond": "C-C", "radicals_formed": "CSC1Cc2c([C]=O)cnc(CN)c2C(Br)(CN)O1 + [CH3]", "enthalpy_of_homolysis_kcal_per_mol": 84.1}
{"bond": "C-C", "radicals_formed": "CSC1Cc2c([c]ncc2C(C)=O)C(Br)(CN)O1 + [CH2]N", "enthalpy_of_homolysis_kcal_per_mol": 88.7}
{"bond": "C-H", "radicals_formed": "CSC1[CH]c2c(C(C)=O)cnc(CN)c2C(Br)(CN)O1 + [H]", "enthalpy_of_homolysis_kcal_per_mol": 89.3}
{"bond": "C-H", "radicals_formed": "CS[C]1Cc2c(C(C)=O)cnc(CN)c2C(Br)(CN)O1 + [H]", "enthalpy_of_homolysis_kcal_per_mol": 93.7}
{"bond": "C-H", "radicals_formed": "[CH2]SC1Cc2c(C(C)=O)cnc(CN)c2C(Br)(CN)O1 + [H]", "enthalpy_of_homolysis_kcal_per_mol": 95.5}
{"bond": "C-H", "radicals_formed": "[CH2]C(=O)c1cnc(CN)c2c1CC(SC)OC2(Br)CN + [H]", "enthalpy_of_homolysis_kcal_per_mol": 95.9}
{"bond": "C-C", "radicals_formed": "CSC1Cc2[c]cnc(CN)c2C(Br)(CN)O1 + C[C]=O", "enthalpy_of_homolysis_kcal_per_mol": 96.3}
{"bond": "N-H", "radicals_formed": "CSC1Cc2c(C(C)=O)cnc(C[NH])c2C(Br)(CN)O1 + [H]", "enthalpy_of_homolysis_kcal_per_mol": 100.6}
{"bond": "N-H", "radicals_formed": "CSC1Cc2c(C(C)=O)cnc(CN)c2C(Br)(C[NH])O1 + [H]", "enthalpy_of_homolysis_kcal_per_mol": 102.3}
{"bond": "C-H", "radicals_formed": "CSC1Cc2c(C(C)=O)[c]nc(CN)c2C(Br)(CN)O1 + [H]", "enthalpy_of_homolysis_kcal_per_mol": 105.5}

### NC(=O)C1CCOC1=O

{"bond": "C-C", "radicals_formed": "N[C]=O + O=C1[CH]CCO1", "enthalpy_of_homolysis_kcal_per_mol": 84.4}
{"bond": "C-H", "radicals_formed": "NC(=O)[C]1CCOC1=O + [H]", "enthalpy_of_homolysis_kcal_per_mol": 89.7}
{"bond": "C-H", "radicals_formed": "NC(=O)C1C[CH]OC1=O + [H]", "enthalpy_of_homolysis_kcal_per_mol": 97.8}
{"bond": "C-H", "radicals_formed": "NC(=O)C1[CH]COC1=O + [H]", "enthalpy_of_homolysis_kcal_per_mol": 99.8}
{"bond": "C-N", "radicals_formed": "[NH2] + O=[C]C1CCOC1=O", "enthalpy_of_homolysis_kcal_per_mol": 104.3}
{"bond": "N-H", "radicals_formed": "[NH]C(=O)C1CCOC1=O + [H]", "enthalpy_of_homolysis_kcal_per_mol": 115.0}